Heats of reaction, calculated (gas phase, 298.15 K, ±3 kJ/mol)

reaction: heat of reaction (kJ/mol); ΔG (kJ/mol)
CP(C)(=O)c1cccc([SiH3])c1 + nitric acid, O[N+](=O)[O-] → CP(C)(=O)c1cc([SiH3])ccc1[N+](=O)[O-] + water, O: -110.1; -103.2
dimethylphosphorylbenzene, CP(C)(=O)c1ccccc1 + chlorine, ClCl → CP(=O)(CCl)c1ccccc1 + hydrogen chloride, Cl: -102.1; -99.2